# Calculated interaction energies (gas phase, molecules kept rigid in the shapes that they have in contact, zero with the same shapes far apart, ±0.1 kcal/mol)

## CC(=O)/N=C/S and CC (ethane), C···C

| distance (Å) | energy (kcal/mol) |
| --- | --- |
| 3.06 | -1.3 |
| 3.26 | -2.4 |
| 3.46 | -2.7 |
| 3.66 | -2.6 |
| 3.86 | -2.2 |
| 4.16 | -1.7 |
| 4.46 | -1.3 |
| 4.96 | -0.8 |
| 5.46 | -0.4 |
| 6.46 | -0.2 |
| 7.46 | -0.1 |
| 9.46 | 0.0 |

## CO[C@@H]1N[C@@H]1Br and Nc1ccccc1 (aniline), Br···H

| distance (Å) | energy (kcal/mol) |
| --- | --- |
| 2.43 | -5.4 |
| 2.63 | -7.0 |
| 2.83 | -7.4 |
| 3.03 | -7.1 |
| 3.23 | -6.6 |
| 3.53 | -5.5 |
| 3.83 | -4.4 |
| 4.33 | -3.0 |
| 4.83 | -2.0 |
| 5.83 | -0.9 |
| 6.83 | -0.4 |
| 8.83 | -0.1 |

## CC(C)=O (acetone) and Fc1ccccc1 (fluorobenzene), C···C

| distance (Å) | energy (kcal/mol) |
| --- | --- |
| 2.87 | -1.9 |
| 3.07 | -3.9 |
| 3.27 | -4.3 |
| 3.47 | -4.0 |
| 3.67 | -3.5 |
| 3.97 | -2.7 |
| 4.27 | -2.0 |
| 4.77 | -1.2 |
| 5.27 | -0.8 |
| 6.27 | -0.4 |
| 7.27 | -0.2 |
| 9.27 | -0.1 |

## Clc1ccccc1 (chlorobenzene) and CP (methylphosphine), C···P

| distance (Å) | energy (kcal/mol) |
| --- | --- |
| 3.30 | -1.6 |
| 3.50 | -3.0 |
| 3.70 | -3.3 |
| 3.90 | -3.1 |
| 4.10 | -2.8 |
| 4.40 | -2.1 |
| 4.70 | -1.6 |
| 5.20 | -1.0 |
| 5.70 | -0.6 |
| 6.70 | -0.2 |
| 7.70 | -0.1 |
| 9.70 | 0.0 |

## [NH4+] (ammonium) and c1ccoc1 (furan), N···C

| distance (Å) | energy (kcal/mol) |
| --- | --- |
| 2.69 | -10.6 |
| 2.89 | -15.4 |
| 3.09 | -16.5 |
| 3.29 | -15.8 |
| 3.49 | -14.4 |
| 3.79 | -11.9 |
| 4.09 | -9.7 |
| 4.59 | -6.9 |
| 5.09 | -5.0 |
| 6.09 | -2.7 |
| 7.09 | -1.6 |
| 9.09 | -0.7 |

## N#CC1=CC1 and C1CCOC1 (tetrahydrofuran), C···O

| distance (Å) | energy (kcal/mol) |
| --- | --- |
| 2.59 | -2.7 |
| 2.79 | -5.1 |
| 2.99 | -5.6 |
| 3.19 | -5.3 |
| 3.39 | -4.7 |
| 3.69 | -3.7 |
| 3.99 | -2.8 |
| 4.49 | -1.8 |
| 4.99 | -1.2 |
| 5.99 | -0.6 |
| 6.99 | -0.3 |
| 8.99 | -0.1 |